Bond dissociation enthalpy by substituent (computed, gas phase, 298.15 K, ±0.018 eV):

{"substituent": "trimethylsilyl", "molecule": "CC(O)(O)[Si](C)(C)C", "product": "CC([O])(O)[Si](C)(C)C + [H]", "bond_dissociation_enthalpy_ev": 3.942}
{"substituent": "dihydroxyboryl", "molecule": "CC(O)(O)B(O)O", "product": "CC([O])(O)B(O)O + [H]", "bond_dissociation_enthalpy_ev": 4.262}
{"substituent": "formyl", "molecule": "CC(O)(O)C=O", "product": "CC([O])(O)C=O + [H]", "bond_dissociation_enthalpy_ev": 4.509}
{"substituent": "tert-butyl", "molecule": "CC(C)(C)C(C)(O)O", "product": "CC(C)(C)C(C)([O])O + [H]", "bond_dissociation_enthalpy_ev": 4.589}
{"substituent": "amino", "molecule": "CC(N)(O)O", "product": "CC(N)([O])O + [H]", "bond_dissociation_enthalpy_ev": 4.590}
{"substituent": "cyclobutyl", "molecule": "CC(O)(O)C1CCC1", "product": "CC([O])(O)C1CCC1 + [H]", "bond_dissociation_enthalpy_ev": 4.601}
{"substituent": "carbamoyl", "molecule": "CC(O)(O)C(N)=O", "product": "CC([O])(O)C(N)=O + [H]", "bond_dissociation_enthalpy_ev": 4.602}
{"substituent": "isopropyl", "molecule": "CC(C)C(C)(O)O", "product": "CC(C)C(C)([O])O + [H]", "bond_dissociation_enthalpy_ev": 4.606}
{"substituent": "methoxymethyl", "molecule": "COCC(C)(O)O", "product": "COCC(C)([O])O + [H]", "bond_dissociation_enthalpy_ev": 4.607}
{"substituent": "4-aminophenyl", "molecule": "CC(O)(O)c1ccc(N)cc1", "product": "CC([O])(O)c1ccc(N)cc1 + [H]", "bond_dissociation_enthalpy_ev": 4.614}
{"substituent": "4-methoxyphenyl", "molecule": "COc1ccc(C(C)(O)O)cc1", "product": "COc1ccc(C(C)([O])O)cc1 + [H]", "bond_dissociation_enthalpy_ev": 4.633}
{"substituent": "vinyl", "molecule": "C=CC(C)(O)O", "product": "C=CC(C)([O])O + [H]", "bond_dissociation_enthalpy_ev": 4.633}
{"substituent": "4-methylphenyl", "molecule": "Cc1ccc(C(C)(O)O)cc1", "product": "Cc1ccc(C(C)([O])O)cc1 + [H]", "bond_dissociation_enthalpy_ev": 4.640}
{"substituent": "methyl", "molecule": "CC(C)(O)O", "product": "CC(C)([O])O + [H]", "bond_dissociation_enthalpy_ev": 4.646}
{"substituent": "2-thienyl", "molecule": "CC(O)(O)c1cccs1", "product": "CC([O])(O)c1cccs1 + [H]", "bond_dissociation_enthalpy_ev": 4.650}
{"substituent": "cyclopropyl", "molecule": "CC(O)(O)C1CC1", "product": "CC([O])(O)C1CC1 + [H]", "bond_dissociation_enthalpy_ev": 4.653}
{"substituent": "benzyl", "molecule": "CC(O)(O)Cc1ccccc1", "product": "CC([O])(O)Cc1ccccc1 + [H]", "bond_dissociation_enthalpy_ev": 4.655}
{"substituent": "4-fluorophenyl", "molecule": "CC(O)(O)c1ccc(F)cc1", "product": "CC([O])(O)c1ccc(F)cc1 + [H]", "bond_dissociation_enthalpy_ev": 4.658}
{"substituent": "4-chlorophenyl", "molecule": "CC(O)(O)c1ccc(Cl)cc1", "product": "CC([O])(O)c1ccc(Cl)cc1 + [H]", "bond_dissociation_enthalpy_ev": 4.660}
{"substituent": "methoxycarbonyl", "molecule": "COC(=O)C(C)(O)O", "product": "COC(=O)C(C)([O])O + [H]", "bond_dissociation_enthalpy_ev": 4.667}
{"substituent": "carboxy", "molecule": "CC(O)(O)C(=O)O", "product": "CC([O])(O)C(=O)O + [H]", "bond_dissociation_enthalpy_ev": 4.669}
{"substituent": "allyl", "molecule": "C=CCC(C)(O)O", "product": "C=CCC(C)([O])O + [H]", "bond_dissociation_enthalpy_ev": 4.669}
{"substituent": "4-pyridyl", "molecule": "CC(O)(O)c1ccncc1", "product": "CC([O])(O)c1ccncc1 + [H]", "bond_dissociation_enthalpy_ev": 4.671}
{"substituent": "4-(trifluoromethyl)phenyl", "molecule": "CC(O)(O)c1ccc(C(F)(F)F)cc1", "product": "CC([O])(O)c1ccc(C(F)(F)F)cc1 + [H]", "bond_dissociation_enthalpy_ev": 4.671}
{"substituent": "2-hydroxyethyl", "molecule": "CC(O)(O)CCO", "product": "CC([O])(O)CCO + [H]", "bond_dissociation_enthalpy_ev": 4.678}
{"substituent": "hydroxymethyl", "molecule": "CC(O)(O)CO", "product": "CC([O])(O)CO + [H]", "bond_dissociation_enthalpy_ev": 4.682}
{"substituent": "oxiranyl", "molecule": "CC(O)(O)C1CO1", "product": "CC([O])(O)C1CO1 + [H]", "bond_dissociation_enthalpy_ev": 4.690}
{"substituent": "propargyl", "molecule": "C#CCC(C)(O)O", "product": "C#CCC(C)([O])O + [H]", "bond_dissociation_enthalpy_ev": 4.692}
{"substituent": "fluoromethyl", "molecule": "CC(O)(O)CF", "product": "CC([O])(O)CF + [H]", "bond_dissociation_enthalpy_ev": 4.704}
{"substituent": "2-oxopropyl", "molecule": "CC(=O)CC(C)(O)O", "product": "CC(=O)CC(C)([O])O + [H]", "bond_dissociation_enthalpy_ev": 4.715}
{"substituent": "chloromethyl", "molecule": "CC(O)(O)CCl", "product": "CC([O])(O)CCl + [H]", "bond_dissociation_enthalpy_ev": 4.717}
{"substituent": "aminomethyl", "molecule": "CC(O)(O)CN", "product": "CC([O])(O)CN + [H]", "bond_dissociation_enthalpy_ev": 4.719}
{"substituent": "difluoromethyl", "molecule": "CC(O)(O)C(F)F", "product": "CC([O])(O)C(F)F + [H]", "bond_dissociation_enthalpy_ev": 4.725}
{"substituent": "carboxymethyl", "molecule": "CC(O)(O)CC(=O)O", "product": "CC([O])(O)CC(=O)O + [H]", "bond_dissociation_enthalpy_ev": 4.726}
{"substituent": "nitro", "molecule": "CC(O)(O)[N+](=O)[O-]", "product": "CC([O])(O)[N+](=O)[O-] + [H]", "bond_dissociation_enthalpy_ev": 4.814}
{"substituent": "phenoxy", "molecule": "CC(O)(O)Oc1ccccc1", "product": "CC([O])(O)Oc1ccccc1 + [H]", "bond_dissociation_enthalpy_ev": 4.817}
{"substituent": "methoxy", "molecule": "COC(C)(O)O", "product": "COC(C)([O])O + [H]", "bond_dissociation_enthalpy_ev": 4.827}
{"substituent": "acetoxy", "molecule": "CC(=O)OC(C)(O)O", "product": "CC(=O)OC(C)([O])O + [H]", "bond_dissociation_enthalpy_ev": 4.832}
{"substituent": "fluoro", "molecule": "CC(O)(O)F", "product": "CC([O])(O)F + [H]", "bond_dissociation_enthalpy_ev": 4.877}
{"substituent": "trifluoromethoxy", "molecule": "CC(O)(O)OC(F)(F)F", "product": "CC([O])(O)OC(F)(F)F + [H]", "bond_dissociation_enthalpy_ev": 4.878}